Proton affinities of CC(C)CC(C)(C)N (computed, isolated molecules, 298.15 K, machine-learned potential, ±0.5 kcal/mol)

| ion formed | atom | proton affinity (kcal/mol) |
| --- | --- | --- |
| CC(C)CC(C)(C)[NH3+] | N | 226.6 |